Calculated reaction enthalpies from bond strengths (isolated molecules, 298.15 K, bond dissociation enthalpies in kJ/mol, ±2 kJ/mol)

CC(=O)C(=O)CCC#N + F -> CC(=O)F + N#CCCC=O: ΔH -5.9 kJ/mol
  broken: C-C in CC(=O)C(=O)CCC#N 310.7, F-H in F 570.3
  formed: C-F in CC(=O)F 509.2, C-H in N#CCCC=O 377.7

CCCC(=O)CC(F)(F)F + OO -> O=C(CCO)CC(F)(F)F + CO: ΔH -200.8 kJ/mol
  broken: C-C in CCCC(=O)CC(F)(F)F 375.5, O-O in OO 209.5
  formed: C-O in O=C(CCO)CC(F)(F)F 401.7, C-O in CO 384.1